Isomers, calculated (gas phase, 298.15 K)

**C13H22N2O2S (±0.8 kcal/mol)**

| isomer | enthalpy above the lowest of these (kcal/mol) |
| --- | --- |
| C1C[C@@H]2CC[C@@]2(CS[C@@H]2CN[C@@H]3OCO[C@@H]3C2)N1 | 28.1 |
| CSC1(C[C@@H]2CC[C@H]2/C=N/OC(N)=O)CCCC1 | 0.0 |

**C6H5NO4S (±0.5 kcal/mol)**

| isomer | enthalpy above the lowest of these (kcal/mol) |
| --- | --- |
| COC(=O)c1csc(C(=O)O)n1 | 0.0 |
| CC(=O)Oc1ccc([N+](=O)[O-])s1 | 82.3 |

**C15H28O (±0.3 kcal/mol)**

| isomer | enthalpy above the lowest of these (kcal/mol) |
| --- | --- |
| CC(C)[C@@]12CCCC[C@H]1CC[C@@H](CCO)C2 | 7.6 |
| CC(C)[C@@]12CCCC[C@@H]1CC[C@@H](CCO)C2 | 1.1 |
| CC(C)[C@@]12CCCC[C@@H]1CC[C@H](CCO)C2 | 0.0 |
| CC(C)[C@@]12CCCC[C@H]1CC[C@H](CCO)C2 | 3.5 |

**C17H25N3OS (±0.3 kcal/mol)**

| isomer | enthalpy above the lowest of these (kcal/mol) |
| --- | --- |
| c1ncc(S[C@@]2(CN3CCC3)COC[C@@H]3CCC[C@@H]3C2)cn1 | 1.8 |
| c1ncc(S[C@@]2(CN3CCC3)COC[C@H]3CCC[C@@H]3C2)cn1 | 0.0 |
| c1ncc(S[C@@]2(CN3CCC3)COC[C@H]3CCC[C@H]3C2)cn1 | 2.9 |
| c1ncc(S[C@@]2(CN3CCC3)COC[C@@H]3CCC[C@H]3C2)cn1 | 1.2 |

**C11H17BN7O3PS (±0.3 kcal/mol)**

| isomer | enthalpy above the lowest of these (kcal/mol) |
| --- | --- |
| CP(C)OB(O)N1c2ccccc2N[C@@H]1[C@](O)(NN)c1nnns1 | 2.6 |
| CP(C)OB(O)N1c2ccccc2N[C@@H]1[C@@](O)(NN)c1nnns1 | 0.0 |

**C11H9Br (±0.5 kcal/mol)**

| isomer | enthalpy above the lowest of these (kcal/mol) |
| --- | --- |
| C#Cc1cccc(/C=C/CBr)c1 | 57.3 |
| C#Cc1cc(Br)ccc1C1CC1 | 67.4 |
| Cc1cccc2ccc(Br)cc12 | 0.1 |
| CC#Cc1cccc(/C=C/Br)c1 | 55.5 |
| Cc1ccc2cccc(Br)c2c1 | 0.0 |
| C#CC/C=C/c1cccc(Br)c1 | 61.0 |

**C4H7F3N2 (±0.19 kcal/mol)**

| isomer | enthalpy above the lowest of these (kcal/mol) |
| --- | --- |
| NC[C@@H]1C[N@]1C(F)(F)F | 4.1 |
| NC[C@@H]1C[N@@]1C(F)(F)F | 0.0 |

**C14H15NO3 (±0.3 kcal/mol)**

| isomer | enthalpy above the lowest of these (kcal/mol) |
| --- | --- |
| C=C/C=C(\C(=O)C(C)C)c1ccc([N+](=O)[O-])cc1 | 0.9 |
| C=C/C=C(/C(=O)C(C)C)c1ccc([N+](=O)[O-])cc1 | 0.0 |